# Enthalpies of homolysis of COCSCC1CC1 (calculated, isolated molecules, 298.15 K, machine-learned potential, ±1.9 kJ/mol)

{"bond": "C-O", "radicals_formed": "[CH3] (methyl radical) + [O]CSCC1CC1", "enthalpy_of_homolysis_kj_per_mol": 346.5}
{"bond": "C-O", "radicals_formed": "C[O] (methoxy radical) + [CH2]SCC1CC1", "enthalpy_of_homolysis_kj_per_mol": 335.1}
{"bond": "C-S", "radicals_formed": "[CH2]OC + [S]CC1CC1", "enthalpy_of_homolysis_kj_per_mol": 302.9}
{"bond": "C-S", "radicals_formed": "COC[S] + [CH2]C1CC1", "enthalpy_of_homolysis_kj_per_mol": 302.0}
{"bond": "C-C", "radicals_formed": "[CH2]SCOC + [CH]1CC1", "enthalpy_of_homolysis_kj_per_mol": 387.5}
{"bond": "C-H", "radicals_formed": "[CH2]OCSCC1CC1 + [H] (hydrogen atom)", "enthalpy_of_homolysis_kj_per_mol": 405.2}
{"bond": "C-H", "radicals_formed": "CO[CH]SCC1CC1 + [H] (hydrogen atom)", "enthalpy_of_homolysis_kj_per_mol": 392.9}
{"bond": "C-H", "radicals_formed": "COCS[CH]C1CC1 + [H] (hydrogen atom)", "enthalpy_of_homolysis_kj_per_mol": 389.4}
{"bond": "C-H", "radicals_formed": "COCSC[C]1CC1 + [H] (hydrogen atom)", "enthalpy_of_homolysis_kj_per_mol": 448.8}
{"bond": "C-H", "radicals_formed": "COCSCC1[CH]C1 + [H] (hydrogen atom)", "enthalpy_of_homolysis_kj_per_mol": 455.4}